Deprotonation enthalpy by substituent, computed (isolated molecules, 298.15 K, ±2 kJ/mol)

| substituent | molecule | product | deprotonation enthalpy (kJ/mol) |
| --- | --- | --- | --- |
| carboxy | C=CCOC(=O)CC(=O)O | C=CCOC(=O)[CH-]C(=O)O | 1398 |
| phosphono | C=CCOC(=O)CP(=O)(O)O | C=CCOC(=O)[CH-]P(=O)(O)O | 1412 |
| acetyl | C=CCOC(=O)CC(C)=O | C=CCOC(=O)[CH-]C(C)=O | 1425 |
| carbamoyl | C=CCOC(=O)CC(N)=O | C=CCOC(=O)[CH-]C(N)=O | 1435 |
| methylsulfonyloxy | C=CCOC(=O)COS(C)(=O)=O | C=CCOC(=O)[CH-]OS(C)(=O)=O | 1468 |
| 4-methoxyphenyl | C=CCOC(=O)Cc1ccc(OC)cc1 | C=CCOC(=O)[CH-]c1ccc(OC)cc1 | 1477 |
| vinyl | C=CCOC(=O)CC=C | C=C[CH-]C(=O)OCC=C | 1480 |
| dimethylphosphino | C=CCOC(=O)CP(C)C | C=CCOC(=O)[CH-]P(C)C | 1492 |
| mercapto | C=CCOC(=O)CS | C=CCOC(=O)[CH-]S | 1495 |
| acetamido | C=CCOC(=O)CNC(C)=O | C=CCOC(=O)[CH-]NC(C)=O | 1499 |
| fluoromethyl | C=CCOC(=O)CCF | C=CCOC(=O)[CH-]CF | 1499 |
| dimethoxyphosphoryloxy | C=CCOC(=O)COP(=O)(OC)OC | C=CCOC(=O)[CH-]OP(=O)(OC)OC | 1500 |
| hydroxymethyl | C=CCOC(=O)CCO | C=CCOC(=O)[CH-]CO | 1518 |
| acetoxy | C=CCOC(=O)COC(C)=O | C=CCOC(=O)[CH-]OC(C)=O | 1523 |
| propargyl | C#CCCC(=O)OCC=C | C#CC[CH-]C(=O)OCC=C | 1527 |
| isopropyl | C=CCOC(=O)CC(C)C | C=CCOC(=O)[CH-]C(C)C | 1543 |
| methoxy | C=CCOC(=O)COC | C=CCOC(=O)[CH-]OC | 1543 |
| hydroxy | C=CCOC(=O)CO | C=CCOC(=O)[CH-]O | 1543 |
| ethyl | C=CCOC(=O)CCC | C=CCOC(=O)[CH-]CC | 1546 |
| H | C=CCOC(C)=O | C=CCOC([CH2-])=O | 1550 |